Conformers (computed, isolated molecules, atoms numbered as in the SMILES, hydrogens last, ±0.1 kcal/mol)

CCO[C@H]1C[C@H]2CCNC[C@H]2[C@H](B(O)O)C1

conformer	shape	ΔE (kcal/mol)
1	C1-C2-O3-C4 172°; C2-O3-C4-C5 70°; C11-C12-B13-O14 -156°; C12-B13-O14-H35 3°; C12-B13-O15-H36 177°; O3 on C4 equatorial; C7 on C6 equatorial; C10 on C11 axial; B13 on C12 axial; C5 on C6 axial; C12 on C11 equatorial	0.00
2	C1-C2-O3-C4 -175°; C2-O3-C4-C5 164°; C11-C12-B13-O14 -154°; C12-B13-O14-H35 -177°; C12-B13-O15-H36 177°; O3 on C4 equatorial; C7 on C6 equatorial; C10 on C11 axial; B13 on C12 axial; C5 on C6 axial; C12 on C11 equatorial	2.69
3	C1-C2-O3-C4 178°; C2-O3-C4-C5 77°; C11-C12-B13-O14 -158°; C12-B13-O14-H35 -177°; C12-B13-O15-H36 177°; O3 on C4 equatorial; C7 on C6 equatorial; C10 on C11 axial; B13 on C12 axial; C5 on C6 axial; C12 on C11 equatorial	3.04
4	C1-C2-O3-C4 -112°; C2-O3-C4-C5 68°; C11-C12-B13-O14 27°; C12-B13-O14-H35 177°; C12-B13-O15-H36 -177°; O3 on C4 equatorial; C7 on C6 equatorial; C10 on C11 axial; B13 on C12 axial; C5 on C6 axial; C12 on C11 equatorial	4.61
5	C1-C2-O3-C4 -171°; C2-O3-C4-C5 -54°; C11-C12-B13-O14 33°; C12-B13-O14-H35 -3°; C12-B13-O15-H36 4°; O3 on C4 equatorial; C7 on C6 equatorial; C10 on C11 axial; B13 on C12 axial; C5 on C6 axial; C12 on C11 equatorial	4.95

CCO[C@H]1C[C@H]2CCNC[C@H]2[C@@H](B(O)O)C1

conformer	shape	ΔE (kcal/mol)
1	C1-C2-O3-C4 -170°; C2-O3-C4-C5 168°; C11-C12-B13-O14 -53°; C12-B13-O14-H35 180°; C12-B13-O15-H36 -1°; O3 on C4 equatorial; C7 on C6 equatorial; C10 on C11 axial; B13 on C12 equatorial; C5 on C6 axial; C12 on C11 equatorial	0.00
2	C1-C2-O3-C4 -180°; C2-O3-C4-C5 159°; C11-C12-B13-O14 -53°; C12-B13-O14-H35 -180°; C12-B13-O15-H36 -1°; O3 on C4 equatorial; C7 on C6 equatorial; C10 on C11 axial; B13 on C12 equatorial; C5 on C6 axial; C12 on C11 equatorial	0.01
3	C1-C2-O3-C4 -179°; C2-O3-C4-C5 160°; C11-C12-B13-O14 -61°; C12-B13-O14-H35 -2°; C12-B13-O15-H36 0°; O3 on C4 equatorial; C7 on C6 equatorial; C10 on C11 axial; B13 on C12 equatorial; C5 on C6 axial; C12 on C11 equatorial	2.48
4	C1-C2-O3-C4 -109°; C2-O3-C4-C5 -70°; C11-C12-B13-O14 124°; C12-B13-O14-H35 180°; C12-B13-O15-H36 -1°; O3 on C4 equatorial; C7 on C6 equatorial; C10 on C11 axial; B13 on C12 equatorial; C5 on C6 axial; C12 on C11 equatorial	3.89
5	C1-C2-O3-C4 83°; C2-O3-C4-C5 86°; C11-C12-B13-O14 139°; C12-B13-O14-H35 178°; C12-B13-O15-H36 -178°; O3 on C4 equatorial; C7 on C6 equatorial; C10 on C11 axial; B13 on C12 equatorial; C5 on C6 axial; C12 on C11 equatorial	4.23

CCO[C@H]1C[C@H]2CCNC[C@@H]2[C@H](B(O)O)C1

conformer	shape	ΔE (kcal/mol)
1	C1-C2-O3-C4 125°; C2-O3-C4-C5 163°; C11-C12-B13-O14 -56°; C12-B13-O14-H35 -179°; C12-B13-O15-H36 -3°; O3 on C4 equatorial; C7 on C6 equatorial; C10 on C11 equatorial; B13 on C12 axial; C5 on C6 equatorial; C12 on C11 equatorial	0.00
2	C1-C2-O3-C4 -172°; C2-O3-C4-C5 -54°; C11-C12-B13-O14 -21°; C12-B13-O14-H35 -179°; C12-B13-O15-H36 -2°; O3 on C4 equatorial; C7 on C6 equatorial; C10 on C11 equatorial; B13 on C12 axial; C5 on C6 equatorial; C12 on C11 equatorial	0.40
3	C1-C2-O3-C4 173°; C2-O3-C4-C5 72°; C11-C12-B13-O14 -20°; C12-B13-O14-H35 -180°; C12-B13-O15-H36 177°; O3 on C4 equatorial; C7 on C6 equatorial; C10 on C11 equatorial; B13 on C12 axial; C5 on C6 equatorial; C12 on C11 equatorial	1.01
4	C1-C2-O3-C4 -85°; C2-O3-C4-C5 155°; C11-C12-B13-O14 180°; C12-B13-O14-H35 -179°; C12-B13-O15-H36 179°; O3 on C4 equatorial; C7 on C6 equatorial; C10 on C11 equatorial; B13 on C12 axial; C5 on C6 equatorial; C12 on C11 equatorial	1.95
5	C1-C2-O3-C4 175°; C2-O3-C4-C5 -69°; C11-C12-B13-O14 -16°; C12-B13-O14-H35 -179°; C12-B13-O15-H36 178°; O3 on C4 equatorial; C7 on C6 equatorial; C10 on C11 equatorial; B13 on C12 axial; C5 on C6 equatorial; C12 on C11 equatorial	3.02